## Electron affinities of radicals (computed, isolated molecules, 298.15 K, machine-learned potential, ±0.4 kcal/mol)

radical	anion	electron affinity (kcal/mol)
[CH2]S(=O)C1=CC1C=O	[CH2-]S(=O)C1=CC1C=O	55.8
CS(=O)C1=C[C]1C=O	CS(=O)C1=C[C-]1C=O	38.6
[CH2]C(=O)CC1CC1	[CH2-]C(=O)CC1CC1	43.4
CC(=O)[CH]C1CC1	CC(=O)[CH-]C1CC1	36.5